Calculated bonds broken and formed (isolated molecules, 298.15 K, bond dissociation enthalpies in kcal/mol, machine-learned potential, ±0.5 kcal/mol)

Cc1cncc([N+](=O)[O-])c1 + chloromethane (CCl) → CCc1cncc([N+](=O)[O-])c1 + hydrogen chloride (Cl): ΔH -7.4 kcal/mol
  broken: C-H in Cc1cncc([N+](=O)[O-])c1 90.5, C-Cl in chloromethane (CCl) 83.6
  formed: C-C in CCc1cncc([N+](=O)[O-])c1 78.5, H-Cl in hydrogen chloride (Cl) 103.0

Clc1cncc(C2CC2)c1 + chlorine (ClCl) → hydrogen chloride (Cl) + Clc1cncc(C2CC2)c1Cl: ΔH -27.3 kcal/mol
  broken: H-C in Clc1cncc(C2CC2)c1 113.0, Cl-Cl in chlorine (ClCl) 57.8
  formed: H-Cl in hydrogen chloride (Cl) 103.0, C-Cl in Clc1cncc(C2CC2)c1Cl 95.1

FC(F)(F)c1cncc(-c2ccccc2)c1 + methane (C) → Cc1cncc(-c2ccccc2)c1 + fluoroform (FC(F)F): ΔH 4.0 kcal/mol
  broken: C-C in FC(F)(F)c1cncc(-c2ccccc2)c1 109.7, C-H in methane (C) 104.7
  formed: C-C in Cc1cncc(-c2ccccc2)c1 103.8, C-H in fluoroform (FC(F)F) 106.6

FC(F)(F)c1cncc(C(F)(F)F)c1 + ammonia (N) → NC(F)(F)F + 3-trifluoromethylpyridine (FC(F)(F)c1cccnc1): ΔH -2.0 kcal/mol
  broken: C-C in FC(F)(F)c1cncc(C(F)(F)F)c1 109.0, N-H in ammonia (N) 107.2
  formed: C-N in NC(F)(F)F 104.3, C-H in 3-trifluoromethylpyridine (FC(F)(F)c1cccnc1) 113.9

Fc1cncc(C2CC2)c1 + hydrogen sulfide (S) → Sc1cncc(C2CC2)c1 + hydrogen fluoride (F): ΔH -7.7 kcal/mol
  broken: C-F in Fc1cncc(C2CC2)c1 125.5, S-H in hydrogen sulfide (S) 90.9
  formed: C-S in Sc1cncc(C2CC2)c1 87.8, F-H in hydrogen fluoride (F) 136.3